Bond strengths (calculated, gas phase, 298.15 K, from a machine-learned potential, ±0.4 kcal/mol):

CC(C)(F)CCO:

bond	radicals formed	bond dissociation enthalpy (kcal/mol)
C-F	C[C](C)CCO + [F]	117.0
O-H	CC(C)(F)CC[O] + [H]	105.4
C-H	[CH2]C(C)(F)CCO + [H]	103.2
C-H	CC(C)(F)[CH]CO + [H]	100.5
C-O	[CH2]CC(C)(C)F + [OH]	94.4
C-H	CC(C)(F)C[CH]O + [H]	93.0
C-C	[CH3] + C[C](F)CCO	90.8
C-C	C[C](C)F + [CH2]CO	90.4
C-C	[CH2]C(C)(C)F + [CH2]O	88.1

CC(C)(F)CCl:

bond	radicals formed	bond dissociation enthalpy (kcal/mol)
C-F	C[C](C)CCl + [F]	113.0
C-H	[CH2]C(C)(F)CCl + [H]	103.8
C-H	CC(C)(F)[CH]Cl + [H]	98.8
C-C	[CH3] + C[C](F)CCl	89.6
C-C	C[C](C)F + [CH2]Cl	88.3
C-Cl	[CH2]C(C)(C)F + [Cl]	85.4